Enthalpies of isomers (computed, isolated molecules, 298.15 K, ±0.9 kJ/mol)

C10H19NOS

isomer: ΔH relative to the lowest isomer listed (kJ/mol)
CS[C@@H]1CCC[C@@H]2N[C@H](CO)C[C@@H]21: 3.5
CS[C@@H]1CCC[C@@H]2N[C@@H](CO)C[C@@H]21: 0.0
CS[C@@H]1CCC[C@@H]2N[C@@H](CO)C[C@H]21: 0.4
CS[C@@H]1CCC[C@H]2N[C@@H](CO)C[C@@H]21: 4.7

C5H6ClNO3

C=CO[C@@H](Cl)/C=C\[N+](=O)[O-]: 8.9
C=CO[C@@H](Cl)/C=C/[N+](=O)[O-]: 0.0